Calculated enthalpies of homolysis of CC(=O)Nc1ncccc1C(F)(F)F (isolated molecules, 298.15 K, machine-learned potential, ±0.03 eV)

bond,radicals formed,enthalpy of homolysis (eV)
C-F,CC(=O)Nc1ncccc1[C](F)F + fluorine atom ([F]),5.173
C-H,CC(=O)Nc1nc[c]cc1C(F)(F)F + hydrogen atom ([H]),4.998
C-H,CC(=O)Nc1ncc[c]c1C(F)(F)F + hydrogen atom ([H]),4.930
C-H,CC(=O)Nc1n[c]ccc1C(F)(F)F + hydrogen atom ([H]),4.677
C-N,CC([NH])=O + FC(F)(F)c1[c]nccc1,4.627
C-C,CC(=O)Nc1[c]cccn1 + F[C](F)F,4.583
N-H,CC(=O)[N]c1ncccc1C(F)(F)F + hydrogen atom ([H]),4.346
C-H,[CH2]C(=O)Nc1ncccc1C(F)(F)F + hydrogen atom ([H]),4.255
C-C,methyl radical ([CH3]) + O=[C]Nc1ncccc1C(F)(F)F,3.838
C-N,acetyl radical (C[C]=O) + [NH]c1ncccc1C(F)(F)F,3.685